Geometry and vibrations, computed (gas phase, Å, at the energy minimum)

CC(C)[C@H](N)[C@]1(C)CSCC[C@@H]2[C@H]1[C@]2(Cl)C(N)=O, C13H23ClN2OS

Harmonic vibrations (cm^-1): 60, 63, 80, 90, 116, 135, 149, 157, 193, 206, 223, 230, 235, 248, 271, 278, 294, 308, 323, 330, 331, 345, 354, 370, 407, 417, 469, 490, 506, 551, 585, 620, 644, 665, 686, 702, 744, 759, 776, 805, 825, 853, 883, 907, 924, 932, 948, 956, 972, 984, 995, 1027, 1037, 1046, 1077, 1112, 1121, 1132, 1148, 1151, 1162, 1185, 1193, 1210, 1222, 1240, 1254, 1274, 1286, 1311, 1322, 1340, 1345, 1366, 1393, 1397, 1404, 1407, 1411, 1428, 1434, 1459, 1462, 1471, 1489, 1494, 1500, 1507, 1509, 1518, 1525, 1648, 1660, 1764, 2949, 3023, 3028, 3035, 3044, 3048, 3053, 3061, 3087, 3095, 3095, 3106, 3107, 3114, 3135, 3145, 3152, 3156, 3186, 3473, 3485, 3563, 3674
Zero-point energy: 222.5 kcal/mol
Entropy at 298.15 K (vibrations below 60 cm^-1 counted as 60): 583.5 J/(mol K)
Rotational constants (GHz): 0.403, 0.319, 0.227

41
C13H23ClN2OS
C 2.848 -1.885 -1.864
C 1.376 -1.588 -1.580
C 0.597 -2.904 -1.542
C 1.257 -0.715 -0.313
N 1.140 -1.567 0.886
C 0.109 0.336 -0.315
C -1.216 -0.312 -0.707
C 0.483 1.454 -1.310
S -0.843 2.562 -1.844
C -1.274 3.515 -0.366
C -1.841 2.716 0.806
C -0.713 2.098 1.594
C 0.167 0.983 1.067
C -0.734 0.754 2.251
Cl 0.101 0.631 3.813
C -1.958 -0.143 2.247
N -1.666 -1.465 2.295
O -3.085 0.310 2.264
H 3.307 -2.409 -1.022
H 3.413 -0.969 -2.034
H 2.954 -2.520 -2.743
H 0.992 -1.005 -2.420
H -0.456 -2.767 -1.317
H 1.011 -3.592 -0.805
H 0.675 -3.391 -2.514
H 2.183 -0.123 -0.264
H 1.762 -2.361 0.799
H 1.459 -1.056 1.701
H -1.371 -1.237 -0.164
H -1.209 -0.532 -1.775
H -2.064 0.340 -0.529
H 0.824 1.021 -2.253
H 1.310 2.045 -0.910
H -0.407 4.098 -0.050
H -2.019 4.217 -0.743
H -2.561 1.981 0.460
H -2.388 3.392 1.467
H -0.156 2.832 2.164
H 1.200 1.123 1.375
H -0.759 -1.772 1.963
H -2.445 -2.095 2.229

CC(C)[C@H](N)[C@H]1CS[C@](S)(/C=N/[C@@H]2CNC[C@@H]3CCS[C@@H]32)C[C@@H]1C, C18H33N3S3

Harmonic vibrations (cm^-1): 12, 21, 37, 48, 67, 79, 88, 101, 121, 129, 141, 163, 176, 187, 203, 209, 216, 222, 229, 237, 252, 260, 273, 294, 302, 323, 328, 345, 360, 375, 382, 393, 399, 409, 443, 449, 466, 474, 492, 523, 568, 583, 604, 630, 643, 682, 704, 712, 760, 796, 814, 822, 828, 855, 873, 885, 893, 906, 915, 934, 940, 942, 945, 958, 965, 976, 979, 1002, 1013, 1021, 1052, 1062, 1068, 1079, 1084, 1094, 1100, 1108, 1118, 1137, 1143, 1151, 1171, 1175, 1178, 1190, 1200, 1200, 1218, 1222, 1240, 1245, 1260, 1276, 1280, 1293, 1305, 1316, 1322, 1323, 1329, 1334, 1350, 1355, 1357, 1357, 1373, 1375, 1380, 1391, 1400, 1402, 1406, 1416, 1417, 1425, 1437, 1468, 1474, 1482, 1490, 1495, 1498, 1499, 1505, 1509, 1510, 1511, 1513, 1523, 1655, 1719, 2663, 2965, 2970, 2992, 2995, 3000, 3003, 3017, 3026, 3027, 3028, 3030, 3034, 3036, 3040, 3046, 3051, 3054, 3064, 3079, 3090, 3093, 3095, 3099, 3102, 3106, 3115, 3116, 3122, 3144, 3495, 3542, 3583
Zero-point energy: 313.3 kcal/mol
Entropy at 298.15 K (vibrations below 60 cm^-1 counted as 60): 715.2 J/(mol K)
Rotational constants (GHz): 0.379, 0.084, 0.077

57
C18H33N3S3
C -1.696 -4.001 4.973
C -0.985 -3.036 4.030
C -1.333 -1.600 4.409
C -1.341 -3.359 2.571
N -0.885 -4.718 2.271
C -0.868 -2.288 1.562
C 0.642 -2.079 1.641
S 1.231 -0.651 0.702
C 0.585 -1.148 -0.910
S 1.602 -2.560 -1.505
C 0.793 -0.024 -1.885
N 1.323 1.073 -1.550
C 1.465 2.088 -2.576
C 2.921 2.512 -2.688
N 3.008 3.555 -3.703
C 2.334 4.767 -3.254
C 0.838 4.505 -3.112
C 0.124 5.653 -2.407
C 0.518 5.599 -0.930
S 0.746 3.836 -0.510
C 0.563 3.275 -2.243
C -0.904 -1.491 -0.841
C -1.293 -2.613 0.122
C -2.795 -2.854 -0.003
H -1.470 -5.034 4.724
H -1.405 -3.812 6.006
H -2.778 -3.865 4.902
H 0.094 -3.178 4.155
H -2.388 -1.399 4.208
H -0.743 -0.860 3.870
H -1.167 -1.444 5.475
H -2.434 -3.381 2.526
H 0.127 -4.759 2.283
H -1.175 -5.001 1.344
H -1.352 -1.343 1.830
H 0.957 -1.865 2.661
H 1.175 -2.971 1.307
H 0.779 -2.943 -2.494
H 0.453 -0.232 -2.908
H 1.151 1.711 -3.560
H 3.270 2.838 -1.701
H 3.518 1.655 -3.000
H 3.977 3.756 -3.904
H 2.736 5.126 -2.296
H 2.486 5.551 -3.996
H 0.426 4.335 -4.109
H -0.954 5.512 -2.500
H 0.374 6.620 -2.847
H -0.251 6.023 -0.289
H 1.450 6.129 -0.746
H -0.474 2.960 -2.379
H -1.242 -1.756 -1.849
H -1.428 -0.573 -0.556
H -0.762 -3.515 -0.198
H -3.116 -3.750 0.525
H -3.354 -2.008 0.403
H -3.078 -2.969 -1.050